**Enthalpies of homolysis (computed, isolated molecules, 298.15 K, ±0.4 kcal/mol)**

COC(=O)CS:

bond	radicals formed	enthalpy of homolysis (kcal/mol)
C-S	[CH2]C(=O)OC + [SH]	69.0
C-H	COC(=O)[CH]S + [H]	84.0
C-C	CO[C]=O + [CH2]S	85.4
S-H	COC(=O)C[S] + [H]	87.7
C-O	[CH3] + [O]C(=O)CS	87.7
C-O	C[O] + O=[C]CS	99.3
C-H	[CH2]OC(=O)CS + [H]	99.6

COCC(=O)OCC#N:

bond	radicals formed	enthalpy of homolysis (kcal/mol)
C-O	COCC([O])=O + [CH2]C#N	77.4
C-O	C[O] + [CH2]C(=O)OCC#N	79.1
C-O	[CH3] + N#CCOC(=O)C[O]	85.8
C-H	CO[CH]C(=O)OCC#N + [H]	87.2
C-C	[CH2]OC + N#CCO[C]=O	89.7
C-H	COCC(=O)O[CH]C#N + [H]	90.7
C-H	[CH2]OCC(=O)OCC#N + [H]	97.7
C-O	COC[C]=O + N#CC[O]	99.1
C-C	[CH2]OC(=O)COC + [C]#N	114.3